## Computed deprotonation enthalpies (isolated molecules, 298.15 K, from a machine-learned potential, ±3 kJ/mol)

### CC(=O)OCNS(=O)(=O)c1cccc(F)c1

| ion formed | atom | deprotonation enthalpy (kJ/mol) |
| --- | --- | --- |
| CC(=O)OC[N-]S(=O)(=O)c1cccc(F)c1 | N | 1401 |
| [CH2-]C(=O)OCNS(=O)(=O)c1cccc(F)c1 | C | 1483 |

### CC(=O)OCNS(=O)(=O)c1cccc(N(C)C)c1

| ion formed | atom | deprotonation enthalpy (kJ/mol) |
| --- | --- | --- |
| CC(=O)OC[N-]S(=O)(=O)c1cccc(N(C)C)c1 | N | 1415 |
| [CH2-]C(=O)OCNS(=O)(=O)c1cccc(N(C)C)c1 | C | 1485 |

### CC(=O)OCNS(=O)(=O)c1cccc(N)c1

| ion formed | atom | deprotonation enthalpy (kJ/mol) |
| --- | --- | --- |
| CC(=O)OC[N-]S(=O)(=O)c1cccc(N)c1 | N | 1418 |
| CC(=O)OCNS(=O)(=O)c1cccc([NH-])c1 | N | 1464 |
| [CH2-]C(=O)OCNS(=O)(=O)c1cccc(N)c1 | C | 1469 |

### CC(=O)OCNS(=O)(=O)c1cccc(O)c1

| ion formed | atom | deprotonation enthalpy (kJ/mol) |
| --- | --- | --- |
| CC(=O)OCNS(=O)(=O)c1cccc([O-])c1 | O | 1388 |
| CC(=O)OC[N-]S(=O)(=O)c1cccc(O)c1 | N | 1409 |
| [CH2-]C(=O)OCNS(=O)(=O)c1cccc(O)c1 | C | 1449 |

### CC(=O)OCNS(=O)(=O)c1cccc(S)c1

| ion formed | atom | deprotonation enthalpy (kJ/mol) |
| --- | --- | --- |
| CC(=O)OCNS(=O)(=O)c1cccc([S-])c1 | S | 1361 |
| CC(=O)OC[N-]S(=O)(=O)c1cccc(S)c1 | N | 1401 |
| [CH2-]C(=O)OCNS(=O)(=O)c1cccc(S)c1 | C | 1483 |

### CC(=O)OCNS(=O)(=O)c1ccccc1

| ion formed | atom | deprotonation enthalpy (kJ/mol) |
| --- | --- | --- |
| CC(=O)OC[N-]S(=O)(=O)c1ccccc1 | N | 1414 |
| [CH2-]C(=O)OCNS(=O)(=O)c1ccccc1 | C | 1488 |

### CC(=O)Oc1cccc(S(=O)(=O)NCBr)c1

| ion formed | atom | deprotonation enthalpy (kJ/mol) |
| --- | --- | --- |
| [CH2-]C(=O)Oc1cccc(S(=O)(=O)NCBr)c1 | C | 1465 |

### CC(=O)Oc1cccc(S(=O)(=O)NCC(=O)O)c1

| ion formed | atom | deprotonation enthalpy (kJ/mol) |
| --- | --- | --- |
| CC(=O)Oc1cccc(S(=O)(=O)NCC(=O)[O-])c1 | O | 1365 |
| CC(=O)Oc1cccc(S(=O)(=O)[N-]CC(=O)O)c1 | N | 1376 |
| [CH2-]C(=O)Oc1cccc(S(=O)(=O)NCC(=O)O)c1 | C | 1433 |
| CC(=O)Oc1cccc(S(=O)(=O)N[CH-]C(=O)O)c1 | C | 1459 |

### CC(=O)Oc1cccc(S(=O)(=O)NCC(C)C)c1

| ion formed | atom | deprotonation enthalpy (kJ/mol) |
| --- | --- | --- |
| CC(=O)Oc1cccc(S(=O)(=O)[N-]CC(C)C)c1 | N | 1428 |
| [CH2-]C(=O)Oc1cccc(S(=O)(=O)NCC(C)C)c1 | C | 1471 |

### CC(=O)Oc1cccc(S(=O)(=O)NCC(N)=O)c1

| ion formed | atom | deprotonation enthalpy (kJ/mol) |
| --- | --- | --- |
| CC(=O)Oc1cccc(S(=O)(=O)[N-]CC(N)=O)c1 | N | 1403 |
| [CH2-]C(=O)Oc1cccc(S(=O)(=O)NCC(N)=O)c1 | C | 1427 |
| CC(=O)Oc1cccc(S(=O)(=O)NCC([NH-])=O)c1 | N | 1457 |
| CC(=O)Oc1cccc(S(=O)(=O)N[CH-]C(N)=O)c1 | C | 1488 |

### CC(=O)Oc1cccc(S(=O)(=O)NCC2CC2)c1

| ion formed | atom | deprotonation enthalpy (kJ/mol) |
| --- | --- | --- |
| CC(=O)Oc1cccc(S(=O)(=O)[N-]CC2CC2)c1 | N | 1430 |
| [CH2-]C(=O)Oc1cccc(S(=O)(=O)NCC2CC2)c1 | C | 1464 |

### CC(=O)Oc1cccc(S(=O)(=O)NCCO)c1

| ion formed | atom | deprotonation enthalpy (kJ/mol) |
| --- | --- | --- |
| CC(=O)Oc1cccc(S(=O)(=O)[N-]CCO)c1 | N | 1406 |
| [CH2-]C(=O)Oc1cccc(S(=O)(=O)NCCO)c1 | C | 1436 |